Isomers of C15H18O2, calculated (gas phase, 298.15 K, ±1.1 kJ/mol):

isomer,ΔH relative to the lowest isomer listed (kJ/mol)
CC(=O)C[C@@H]1CC[C@@H](Cc2ccccc2)C1=O,0
CC(=O)C[C@@H]1CC[C@H](Cc2ccccc2)C1=O,5